## Computed enthalpies of isomers of C7H6BrNOS (gas phase, 298.15 K, ±0.5 kcal/mol)

isomer: ΔH relative to the lowest isomer listed (kcal/mol)
- O=C1N[C@H](Br)[C@H]1c1cccs1: 0.0
- O=C(CBr)/N=C/c1cccs1: 0.9
- O=C(Cc1cccs1)/N=C\Br: 3.8
- N#C[C@](O)(CBr)c1cccs1: 4.7